Bond lengths and angles (computed, isolated molecules, atoms numbered as in the SMILES, hydrogens last)

CC(=O)N/C=N\C(=O)CCO:

bond: length (Å)
C1-C2: 1.500
C2=O3: 1.206
C2-N4: 1.402
N4-C5: 1.354
C5=N6: 1.294
N6-C7: 1.407
C7=O8: 1.223
C7-C9: 1.505
C9-C10: 1.527
C10-O11: 1.409

angle: value (degrees)
C1-C2-O3: 124.8
C1-C2-N4: 113.5
O3-C2-N4: 121.7
C2-N4-C5: 121.9
N4-C5-N6: 127.3
C5-N6-C7: 119.5
N6-C7-O8: 124.8
N6-C7-C9: 113.7
O8-C7-C9: 121.5
C7-C9-C10: 114.3
C9-C10-O11: 112.9

C[C@H]1CCO[C@H]1CNc1ccc2c(c1C(F)F)CCC2:

bond: length (Å)
C1-C2: 1.519
C2-C3: 1.528
C3-C4: 1.516
C4-O5: 1.428
O5-C6: 1.432
C6-C7: 1.520
C7-N8: 1.443
N8-C9: 1.382
C9:C10: 1.401
C10:C11: 1.392
C11:C12: 1.384
C12:C13: 1.395
C13:C14: 1.389
C14-C15: 1.490
C15-F16: 1.366
C15-F17: 1.373
C13-C18: 1.513
C18-C19: 1.539
C19-C20: 1.537
C6-C2: 1.545
C14:C9: 1.415
C20-C12: 1.506

angle: value (degrees)
C1-C2-C3: 114.6
C1-C2-C6: 116.0
C3-C2-C6: 102.8
C2-C3-C4: 101.4
C3-C4-O5: 105.2
C4-O5-C6: 109.7
O5-C6-C7: 107.6
O5-C6-C2: 106.3
C7-C6-C2: 116.5
C6-C7-N8: 109.5
C7-N8-C9: 121.3
N8-C9-C10: 121.7
N8-C9-C14: 119.7
C10-C9-C14: 118.5